Relaxed molecules: computed positions (Å); atoms in the order of the SMILES, hydrogens last

**CC(C)[C@@H]1C[C@@H]1/C=C/Br**

Bonds of each atom but hydrogen, with their lengths:
C1: C2 1.52, H10 1.09, H11 1.09, H12 1.09
C2: C1 1.52, C3 1.52, C4 1.50, H13 1.10
C3: C2 1.52, H14 1.09, H15 1.09, H16 1.09
C4: C2 1.50, C5 1.49, C6 1.51, H17 1.09
C5: C4 1.49, C6 1.51, H18 1.09, H19 1.08
C6: C4 1.51, C5 1.51, C7 1.47, H20 1.08
C7: C6 1.47, C8 1.33, H21 1.08
C8: C7 1.33, Br9 1.89, H22 1.08
Br9: C8 1.89

Double bond: C7=C8

atom,x (Å),y (Å),z (Å)
C1,-0.06,1.14,1.63
C2,0.76,0.11,0.87
C3,1.79,-0.55,1.78
C4,-0.13,-0.93,0.25
C5,0.26,-1.63,-1.01
C6,-0.91,-0.67,-1.02
C7,-0.80,0.61,-1.73
C8,-1.84,1.20,-2.31
Br9,-1.69,2.84,-3.23
H10,-0.78,1.63,0.98
H11,0.58,1.91,2.07
H12,-0.61,0.66,2.44
H13,1.30,0.62,0.06
H14,2.47,0.18,2.21
H15,1.29,-1.07,2.60
H16,2.39,-1.28,1.23
H17,-0.66,-1.54,0.98
H18,0.05,-2.69,-1.13
H19,1.16,-1.29,-1.50
H20,-1.89,-1.13,-1.06
H21,0.17,1.08,-1.78
H22,-2.84,0.80,-2.32

**CO/C(CCC#N)=N/Cc1ccc(F)cc1**

Bonds of each atom but hydrogen, with their lengths:
C1: O2 1.43, H17 1.08, H18 1.08, H19 1.09
O2: C1 1.43, C3 1.35
C3: O2 1.35, C4 1.50, N8 1.27
C4: C3 1.50, C5 1.53, H20 1.08, H21 1.09
C5: C4 1.53, C6 1.47, H22 1.09, H23 1.09
C6: C5 1.47, N7 1.15
N7: C6 1.15
N8: C3 1.27, C9 1.46
C9: N8 1.46, C10 1.51, H24 1.09, H25 1.09
C10: C9 1.51, C11 1.40, C16 1.39
C11: C10 1.40, C12 1.39, H26 1.08
C12: C11 1.39, C13 1.39, H27 1.09
C13: C12 1.39, F14 1.34, C15 1.38
F14: C13 1.34
C15: C13 1.38, C16 1.39, H28 1.08
C16: C10 1.39, C15 1.39, H29 1.09

Double bond: C3=N8
Triple bond: C6#N7
Aromatic bonds: C10:C11, C10:C16, C11:C12, C12:C13, C13:C15, C15:C16

atom,x (Å),y (Å),z (Å)
C1,2.00,3.16,-0.76
O2,1.97,1.82,-1.25
C3,0.77,1.20,-1.20
C4,0.91,-0.21,-1.69
C5,1.58,-1.08,-0.62
C6,1.66,-2.48,-1.06
N7,1.69,-3.57,-1.43
N8,-0.25,1.80,-0.74
C9,-1.51,1.07,-0.66
C10,-1.50,0.04,0.44
C11,-1.10,0.40,1.73
C12,-1.05,-0.55,2.74
C13,-1.41,-1.86,2.45
F14,-1.35,-2.77,3.43
C15,-1.81,-2.25,1.19
C16,-1.86,-1.28,0.19
H17,3.02,3.49,-0.88
H18,1.70,3.19,0.28
H19,1.32,3.79,-1.33
H20,-0.06,-0.62,-1.94
H21,1.52,-0.21,-2.59
H22,2.59,-0.72,-0.41
H23,1.01,-1.05,0.31
H24,-1.76,0.59,-1.61
H25,-2.29,1.81,-0.47
H26,-0.82,1.42,1.93
H27,-0.74,-0.29,3.75
H28,-2.07,-3.28,1.00
H29,-2.17,-1.58,-0.81